# Calculated isomers (gas phase, 298.15 K)

## C9H8N2O2S (±0.03 eV)

isomer: relative enthalpy (eV)
COC(=O)c1cc(C#N)ncc1SC: 0.000
CSc1c[nH]c2cc([N+](=O)[O-])ccc12: 1.898

## C10H13NO3S2 (±0.03 eV)

CS[C@H](NC(=O)c1ccccc1)S(C)(=O)=O: 0.000
COCCSSCc1ccc([N+](=O)[O-])cc1: 3.053

## C8H10N2O2S (±0.02 eV)

Nc1ccc(CSC[N+](=O)[O-])cc1: 1.687
CN(C)c1c(S)cccc1[N+](=O)[O-]: 2.417
CS(=O)(=O)[N@]1C[C@H]1c1ccncc1: 0.547
CC(=O)Cc1nccc([S@](C)=O)n1: 0.000
CS(=O)(=O)/C=N/Cc1ccncc1: 0.516

## C12H23BN2O4 (±0.04 eV)

C[C@H]1CC[C@H]2CC[C@](B(O)O)([N+](=O)[O-])CN[C@@H]2CC1: 3.083
O=C(O[C@H]1CCN[C@H](B(O)O)C1)N1CCCCCC1: 0.000

## C13H22BrNO3 (±0.012 eV)

CC(C)[C@]12CC[C@H]1COC[C@]2(Br)C[C@H](O)C(N)=O: 0.012
CC(C)[C@]12CC[C@H]1COC[C@@]2(Br)C[C@H](O)C(N)=O: 0.213
CC(C)[C@]12CC[C@H]1COC[C@]2(Br)C[C@@H](O)C(N)=O: 0.000
CC(C)[C@]12CC[C@H]1COC[C@@]2(Br)C[C@@H](O)C(N)=O: 0.188

## C16H23N3O3 (±0.04 eV)

Cc1ccc(N)cc1C(=O)O[C@H]1NCCCO[C@H]2CCN[C@@H]21: 1.044
CN[C@@H]1[C@@H](C)CC[C@H]1N(C(=O)Nc1ccccc1)C(=O)OC: 0.000
CC(=O)[C@H](/C=C/[C@@H]1CCNC1)N(C#N)[C@H]1OCCC[C@@H]1C=O: 2.930

## C8H7NO3S (±0.02 eV)

O=C/C=N/OC(=O)Cc1cccs1: 0.000
O=C(/C=C/c1cccs1)C[N+](=O)[O-]: 1.245
O=C[C@H](/C=C/c1cccs1)[N+](=O)[O-]: 1.590

## C17H19N3O2S2 (±0.015 eV)

C=Cc1cccc(N(C)[C@H]2c3scnc3[C@@H](SC)C[C@H]2[N+](=O)[O-])c1: 0.183
C=Cc1cccc(N(C)[C@H]2c3scnc3[C@@H](SC)C[C@@H]2[N+](=O)[O-])c1: 0.000
C=Cc1cccc(N(C)[C@H]2c3scnc3[C@H](SC)C[C@@H]2[N+](=O)[O-])c1: 0.062
C=Cc1cccc(N(C)[C@H]2c3scnc3[C@H](SC)C[C@H]2[N+](=O)[O-])c1: 0.133